Computed conformers (isolated molecules, atoms numbered as in the SMILES, hydrogens last, ±0.1 kcal/mol)

COCC(=C=O)CC(F)(F)F

{"conformer": "1", "shape": "C1-O2-C3-C4 -71°; O2-C3-C4-C5 117°; C3-C4-C7-C8 -86°; C4-C7-C8-F9 58°", "delta_e_kcal_per_mol": 0.00}
{"conformer": "2", "shape": "C1-O2-C3-C4 173°; O2-C3-C4-C5 112°; C3-C4-C7-C8 -85°; C4-C7-C8-F9 -63°", "delta_e_kcal_per_mol": 0.63}
{"conformer": "3", "shape": "C1-O2-C3-C4 -74°; O2-C3-C4-C5 116°; C3-C4-C7-C8 116°; C4-C7-C8-F9 180°", "delta_e_kcal_per_mol": 0.75}
{"conformer": "4", "shape": "C1-O2-C3-C4 -71°; O2-C3-C4-C5 115°; C3-C4-C7-C8 -169°; C4-C7-C8-F9 -178°", "delta_e_kcal_per_mol": 1.56}
{"conformer": "5", "shape": "C1-O2-C3-C4 172°; O2-C3-C4-C5 88°; C3-C4-C7-C8 64°; C4-C7-C8-F9 175°", "delta_e_kcal_per_mol": 2.65}

COCC(=C=O)CC(F)F

{"conformer": "1", "shape": "C1-O2-C3-C4 -72°; O2-C3-C4-C5 111°; C3-C4-C7-C8 76°; C4-C7-C8-F9 64°", "delta_e_kcal_per_mol": 0.00}
{"conformer": "2", "shape": "C1-O2-C3-C4 -71°; O2-C3-C4-C5 116°; C3-C4-C7-C8 -90°; C4-C7-C8-F9 56°", "delta_e_kcal_per_mol": 1.20}
{"conformer": "3", "shape": "C1-O2-C3-C4 172°; O2-C3-C4-C5 109°; C3-C4-C7-C8 -82°; C4-C7-C8-F9 180°", "delta_e_kcal_per_mol": 1.63}
{"conformer": "4", "shape": "C1-O2-C3-C4 167°; O2-C3-C4-C5 97°; C3-C4-C7-C8 49°; C4-C7-C8-F9 -76°", "delta_e_kcal_per_mol": 2.01}

COCC(=C=O)C[C@@H]1CO1

{"conformer": "1", "shape": "C1-O2-C3-C4 -69°; O2-C3-C4-C5 112°; C3-C4-C7-C8 77°; C4-C7-C8-C9 141°", "delta_e_kcal_per_mol": 0.00}
{"conformer": "2", "shape": "C1-O2-C3-C4 -70°; O2-C3-C4-C5 112°; C3-C4-C7-C8 75°; C4-C7-C8-C9 -93°", "delta_e_kcal_per_mol": 0.52}
{"conformer": "3", "shape": "C1-O2-C3-C4 -72°; O2-C3-C4-C5 110°; C3-C4-C7-C8 -76°; C4-C7-C8-C9 143°", "delta_e_kcal_per_mol": 0.57}
{"conformer": "4", "shape": "C1-O2-C3-C4 169°; O2-C3-C4-C5 109°; C3-C4-C7-C8 -68°; C4-C7-C8-C9 145°", "delta_e_kcal_per_mol": 0.95}
{"conformer": "5", "shape": "C1-O2-C3-C4 -175°; O2-C3-C4-C5 -111°; C3-C4-C7-C8 -82°; C4-C7-C8-C9 -98°", "delta_e_kcal_per_mol": 1.36}

COCC(=C=O)CCC#N

{"conformer": "1", "shape": "C1-O2-C3-C4 -75°; O2-C3-C4-C5 107°; C3-C4-C7-C8 66°; C4-C7-C8-C9 60°", "delta_e_kcal_per_mol": 0.00}
{"conformer": "2", "shape": "C1-O2-C3-C4 -73°; O2-C3-C4-C5 111°; C3-C4-C7-C8 73°; C4-C7-C8-C9 -178°", "delta_e_kcal_per_mol": 1.01}
{"conformer": "3", "shape": "C1-O2-C3-C4 -178°; O2-C3-C4-C5 -112°; C3-C4-C7-C8 -77°; C4-C7-C8-C9 177°", "delta_e_kcal_per_mol": 1.41}
{"conformer": "4", "shape": "C1-O2-C3-C4 178°; O2-C3-C4-C5 113°; C3-C4-C7-C8 81°; C4-C7-C8-C9 66°", "delta_e_kcal_per_mol": 1.51}
{"conformer": "5", "shape": "C1-O2-C3-C4 -173°; O2-C3-C4-C5 -110°; C3-C4-C7-C8 90°; C4-C7-C8-C9 -60°", "delta_e_kcal_per_mol": 2.17}

COCC(=C=O)CCO

{"conformer": "1", "shape": "C1-O2-C3-C4 -72°; O2-C3-C4-C5 105°; C3-C4-C7-C8 67°; C4-C7-C8-O9 -70°; C7-C8-O9-H19 65°; hydrogen bond O9-H···O2 1.88 Å", "delta_e_kcal_per_mol": 0.00}
{"conformer": "2", "shape": "C1-O2-C3-C4 176°; O2-C3-C4-C5 100°; C3-C4-C7-C8 73°; C4-C7-C8-O9 -67°; C7-C8-O9-H19 63°; hydrogen bond O9-H···O2 1.87 Å", "delta_e_kcal_per_mol": 0.51}
{"conformer": "3", "shape": "C1-O2-C3-C4 -69°; O2-C3-C4-C5 124°; C3-C4-C7-C8 -52°; C4-C7-C8-O9 -60°; C7-C8-O9-H19 -179°", "delta_e_kcal_per_mol": 3.78}

COCC(=C=O)CCl

{"conformer": "1", "shape": "C1-O2-C3-C4 -73°; O2-C3-C4-C5 115°; C3-C4-C7-Cl8 -72°", "delta_e_kcal_per_mol": 0.00}
{"conformer": "2", "shape": "C1-O2-C3-C4 -173°; O2-C3-C4-C5 -115°; C3-C4-C7-Cl8 70°", "delta_e_kcal_per_mol": 0.50}
{"conformer": "3", "shape": "C1-O2-C3-C4 -69°; O2-C3-C4-C5 115°; C3-C4-C7-Cl8 87°", "delta_e_kcal_per_mol": 1.14}
{"conformer": "4", "shape": "C1-O2-C3-C4 177°; O2-C3-C4-C5 99°; C3-C4-C7-Cl8 78°", "delta_e_kcal_per_mol": 2.93}